Deprotonation enthalpies, calculated (isolated molecules, 298.15 K, from a machine-learned potential, ±0.02 eV)

**C=C(C)CC(=O)C(=O)CS(C)(=O)=O**

ion formed: atom; deprotonation enthalpy (eV)
- C=C(C)CC(=O)C(=O)[CH-]S(C)(=O)=O: C; 14.248
- C=C(C)[CH-]C(=O)C(=O)CS(C)(=O)=O: C; 14.325
- C=C(C)CC(=O)C(=O)CS([CH2-])(=O)=O: C; 15.278

**C=C(C)CC(=O)C(=O)C[Si](C)(C)C**

- C=C(C)[CH-]C(=O)C(=O)C[Si](C)(C)C: C; 14.859
- C=C(C)CC(=O)C(=O)[CH-][Si](C)(C)C: C; 15.027

**C=CCC(=O)C(=O)CBr**

- C=C[CH-]C(=O)C(=O)CBr: C; 14.453
- C=CCC(=O)C(=O)[CH-]Br: C; 14.770